A distorted molecule, computed forces (kcal/mol/Å, ±0.2) and positions (Å). Atoms in the order of the SMILES, hydrogens last

C=C[C@@H](C[C@H](C=C)c1ccc(C#N)cc1)B(O)O

Energy above the relaxed shape: 61.8 kcal/mol

34
forces, positions
C 5.2 123.1 -32.7 -3.460 1.941 -0.581
C -37.0 -69.6 33.3 -3.084 0.747 -0.345
C 20.7 -100.7 -40.8 -1.763 0.211 -0.396
C 5.5 -38.6 13.0 -1.326 -0.472 0.893
C 18.2 51.8 -35.7 0.091 -1.134 0.885
C -5.0 -22.9 32.0 0.501 -1.695 2.178
C 22.5 68.3 78.0 0.627 -3.027 2.390
C -68.2 23.0 110.8 1.168 -0.112 0.358
C 44.7 -55.2 -72.3 1.386 1.099 1.152
C -99.5 67.0 136.6 2.427 1.892 0.667
C 128.5 143.5 -24.2 2.964 1.673 -0.513
C 35.5 27.7 -32.9 4.008 2.722 -0.954
N -71.0 -66.5 40.3 4.820 3.500 -1.387
C 4.3 -120.1 -110.0 2.783 0.617 -1.215
C 50.5 64.6 -14.7 1.846 -0.324 -0.752
B -38.2 11.6 98.5 -1.673 -0.918 -1.685
O 9.4 9.4 -18.5 -2.187 -2.157 -1.377
O 35.4 65.4 -54.5 -1.257 -0.639 -2.892
H 3.9 -10.3 -0.8 -4.467 2.345 -0.483
H -21.9 -19.5 9.6 -2.692 2.707 -0.913
H 3.2 -6.4 -0.7 -3.869 0.076 -0.003
H 40.8 50.4 -7.0 -1.078 0.916 -0.686
H 1.6 8.1 15.9 -1.382 0.256 1.679
H 0.2 24.8 -12.3 -1.963 -1.347 1.207
H -7.6 -15.3 -10.2 0.115 -1.919 0.156
H -1.0 -8.4 -11.3 0.621 -1.002 3.029
H -11.0 5.2 -29.3 0.946 -3.379 3.409
H -8.2 -48.9 -50.7 0.574 -3.677 1.619
H -15.1 6.5 23.0 0.906 1.272 2.066
H 18.4 -30.3 -28.1 2.486 2.862 1.267
H -30.0 10.4 39.7 3.400 0.409 -2.172
H -16.4 -82.8 -51.3 1.690 -1.122 -1.316
H -2.7 -10.2 3.1 -2.209 -2.640 -2.209
H -16.0 -55.0 4.3 -0.963 0.329 -2.988